**Bond dissociation enthalpies of C#CN1CCNCC1 (calculated, gas phase, 298.15 K, machine-learned potential, ±1.9 kJ/mol)**

| bond | radicals formed | bond dissociation enthalpy (kJ/mol) |
| --- | --- | --- |
| C-N | [C]#C + C1CNCC[N]1 | 476 |
| C-H | [C]#CN1CCNCC1 + [H] | 470 |
| N-H | C#CN1CC[N]CC1 + [H] | 396 |
| C-H | C#CN1[CH]CNCC1 + [H] | 392 |
| C-H | C#CN1C[CH]NCC1 + [H] | 388 |